Computed acidities (isolated molecules, 298.15 K, from a machine-learned potential, ±1.9 kJ/mol)

[N-]=[N+]=CC(=O)C[SiH3]:

ion formed: atom, deprotonation enthalpy (kJ/mol)
[N-]=[N+]=CC(=O)[CH-][SiH3]: C, 1464

[N-]=[N+]=CC(=O)Cc1ccc(C(F)(F)F)cc1:

[N-]=[N+]=CC(=O)[CH-]c1ccc(C(F)(F)F)cc1: C, 1416

CC(=O)OCC(=O)Cl:

CC(=O)O[CH-]C(=O)Cl: C, 1442
[CH2-]C(=O)OCC(=O)Cl: C, 1510